Computed bonds broken and formed (gas phase, 298.15 K, bond dissociation enthalpies in kJ/mol, machine-learned potential, ±2 kJ/mol)

COC(=O)c1cc(Cl)c(F)o1 + hydrogen, [H][H] → COC(=O)c1cc(Cl)co1 + hydrogen fluoride, F: ΔH -96.7 kJ/mol
  broken: C-F in COC(=O)c1cc(Cl)c(F)o1 546.6, H-H in hydrogen, [H][H] 435.4
  formed: C-H in COC(=O)c1cc(Cl)co1 508.4, F-H in hydrogen fluoride, F 570.3